Binding of pairs of molecules, calculated (gas phase, best geometry found, against the relaxed molecules far apart, machine-learned potential, ±0.004 eV)

| pair | interaction energy (eV) |
| --- | --- |
| C=CC(=C)[SiH3] with methylamine, CN | -0.121 |
| N#CCC1CC1 with fluoromethane, CF | -0.178 |
| O=C(O)NO with fluoroform, FC(F)F | -0.244 |
| CO[SiH2]N(C)C with 2-pyridone, O=c1cccc[nH]1 | -0.355 |